Conformers (calculated, gas phase, atoms numbered as in the SMILES, hydrogens last, from a machine-learned potential, ±0.1 kcal/mol)

CC[C@]1(C)CCN1:

| conformer | shape | energy above the lowest (kcal/mol) |
| --- | --- | --- |
| 1 | C1-C2-C3-C4 -63° | 0.00 |
| 2 | C1-C2-C3-C4 58° | 0.22 |
| 3 | C1-C2-C3-C4 -178° | 0.33 |
| 4 | C1-C2-C3-C4 -179° | 0.85 |

COCCNC(C)=O:

| conformer | shape | energy above the lowest (kcal/mol) |
| --- | --- | --- |
| 1 | C1-O2-C3-C4 -176°; O2-C3-C4-N5 60°; C3-C4-N5-C6 110°; C4-N5-C6-C7 -176° | 0.00 |
| 2 | C1-O2-C3-C4 -177°; O2-C3-C4-N5 63°; C3-C4-N5-C6 92°; C4-N5-C6-C7 -173° | 0.00 |
| 3 | C1-O2-C3-C4 176°; O2-C3-C4-N5 -62°; C3-C4-N5-C6 -88°; C4-N5-C6-C7 171° | 0.04 |
| 4 | C1-O2-C3-C4 73°; O2-C3-C4-N5 52°; C3-C4-N5-C6 163°; C4-N5-C6-C7 175° | 1.34 |
| 5 | C1-O2-C3-C4 71°; O2-C3-C4-N5 55°; C3-C4-N5-C6 -100°; C4-N5-C6-C7 170° | 1.63 |

Fc1ccc([C@H](Cl)CBr)cc1:

| conformer | shape | energy above the lowest (kcal/mol) |
| --- | --- | --- |
| 1 | C4-C5-C6-Cl7 60°; C5-C6-C8-Br9 -64° | 0.00 |
| 2 | C4-C5-C6-Cl7 -131°; C5-C6-C8-Br9 -172° | 1.22 |
| 3 | C4-C5-C6-Cl7 -144°; C5-C6-C8-Br9 62° | 1.93 |
| 4 | C4-C5-C6-Cl7 -55°; C5-C6-C8-Br9 68° | 3.55 |